# Bonds broken and formed (calculated, gas phase, 298.15 K, bond dissociation enthalpies in kcal/mol, from a machine-learned potential, ±0.7 kcal/mol)

CC(=O)Nc1ccc2c(OC(C)=O)c[nH]c2c1 + N (ammonia) -> CC(=O)Oc1c[nH]c2cc(N)ccc12 + CC(N)=O (acetamide): ΔH 2.7 kcal/mol
  broken: C-N in CC(=O)Nc1ccc2c(OC(C)=O)c[nH]c2c1 110.4, N-H in N (ammonia) 107.2
  formed: C-N in CC(=O)Oc1c[nH]c2cc(N)ccc12 103.3, N-H in CC(N)=O (acetamide) 111.6

CC(=O)Nc1ccc2c(S(C)(=O)=O)c[nH]c2c1 + F (hydrogen fluoride) -> CF (fluoromethane) + CS(=O)(=O)c1c[nH]c2cc(NC=O)ccc12: ΔH 20.0 kcal/mol
  broken: C-C in CC(=O)Nc1ccc2c(S(C)(=O)=O)c[nH]c2c1 88.3, F-H in F (hydrogen fluoride) 136.3
  formed: C-F in CF (fluoromethane) 110.3, C-H in CS(=O)(=O)c1c[nH]c2cc(NC=O)ccc12 94.3